Bonds broken and formed (computed, gas phase, 298.15 K, bond dissociation enthalpies in kJ/mol, from a machine-learned potential, ±2 kJ/mol):

CC(=O)CC(F)=C=O + O (water) -> CO (methanol) + O=C=C(F)CC=O: ΔH 94.9 kJ/mol
  broken: C-C in CC(=O)CC(F)=C=O 358.1, O-H in O (water) 496.4
  formed: C-O in CO (methanol) 384.1, C-H in O=C=C(F)CC=O 375.5

CC(=O)CCC=C=O + C (methane) -> CC(=O)CCC(C)=C=O + [H][H] (hydrogen): ΔH 53.6 kJ/mol
  broken: C-H in CC(=O)CCC=C=O 425.5, C-H in C (methane) 438.0
  formed: C-C in CC(=O)CCC(C)=C=O 374.5, H-H in [H][H] (hydrogen) 435.4